# Binding of pairs of molecules (calculated, gas phase, best geometry found, against the relaxed molecules far apart, ±0.1 kcal/mol)

pair	interaction energy (kcal/mol)	closest contact
OCC[C@@H]1CS1 with acetylene, C#C	-3.9	O···H 2.17 Å
C=C=CCS with trimethylamine, CN(C)C	-6.1	H···N 2.07 Å
CC[C@@H]1C=C1Cl with toluene, Cc1ccccc1	-4.6	H···H 2.80 Å
O=C(O)NCO with formaldehyde, C=O	-8.4	H···O 1.76 Å